Computed geometry (isolated molecules, Å, at the energy minimum)

27
C9H16OSi
H -0.659 0.780 1.333
H -2.495 1.767 -0.035
C -0.352 1.148 0.352
H 1.230 -1.438 -2.385
H -0.782 4.166 -0.214
C 0.333 -2.035 -2.411
H 2.392 -0.019 -0.042
C 1.497 -1.533 1.110
C -0.813 3.245 0.363
C 1.473 -0.535 0.219
H -1.358 2.022 -1.373
H -0.454 -3.504 0.795
H -1.246 3.451 1.340
H 1.132 2.574 -0.382
C 0.232 0.001 -0.440
C 0.495 2.432 0.493
H 0.254 -2.803 -3.163
H -1.052 -1.656 2.225
H 0.561 -3.262 2.938
O -0.790 -0.990 -0.539
C -0.673 -1.892 -1.550
H 1.094 2.551 1.393
H 0.471 0.356 -1.448
H 2.471 -1.783 1.519
H -1.545 -2.530 -1.578
C -1.465 2.004 -0.288
Si 0.053 -2.517 1.766
SMILES: C=CO[C@H](/C=C\[SiH3])C1CCC1

17
C8H5FN2S
C -0.150 0.037 0.478
H -1.137 0.275 -4.311
C 0.918 -0.212 2.432
H -2.304 0.535 2.843
C 0.992 -0.238 -1.772
C -0.635 0.153 -3.366
F 2.041 -0.471 3.091
H 1.391 -0.333 -3.944
H 1.962 -0.471 -1.363
C 0.680 -0.163 -3.150
N 0.997 -0.229 1.131
N -1.326 0.310 1.046
C -1.351 0.314 2.381
H -0.248 0.054 4.233
C -0.096 0.023 -0.976
S -1.499 0.360 -1.908
C -0.235 0.054 3.156
SMILES: Fc1ccnc(-c2cccs2)n1

33
C15H16O2
H 2.844 -0.518 -0.824
H -1.855 1.031 -2.688
C 4.583 -0.300 0.333
H 5.029 0.053 1.253
C 2.387 0.492 1.050
C -1.921 -2.760 -3.723
H -2.547 0.829 3.781
C -1.915 2.487 2.459
C -1.249 0.391 -2.063
C 0.344 1.397 2.005
C -1.126 1.232 2.133
C -1.713 1.455 3.508
C -0.436 -1.822 -1.556
C 1.050 0.633 0.923
H -2.300 -3.365 -2.897
C -1.208 -0.977 -2.347
H -0.909 -3.082 -3.973
C 0.272 0.070 -0.202
H -0.395 -2.883 -1.746
H 2.842 0.932 1.931
O 0.959 2.124 2.767
C -0.521 0.901 -1.005
C 3.270 -0.157 0.103
H -1.601 0.502 1.498
H 0.882 -1.954 0.127
O -1.955 -1.382 -3.406
H -1.330 3.390 2.540
H 5.234 -0.767 -0.391
H -2.565 -2.885 -4.586
H -0.998 1.677 4.285
C 0.293 -1.290 -0.493
H -0.560 1.963 -0.796
H -2.887 2.582 2.001
SMILES: C=C/C=C(/C(=O)C1CC1)c1ccc(OC)cc1